Computed enthalpies of isomers of C14H22N4O3S2 (isolated molecules, 298.15 K, ±0.04 eV):

isomer	relative enthalpy (eV)
Nc1cncc(S(=O)(=O)N[C@H](O)[C@H]2CC[C@@H]3CCSC[C@H]3C2)n1	0.000
CC[C@H]1NC[C@@H](C(=O)[C@H]([C@H]2CCCN2)S(N)(=O)=O)c2scnc21	0.557
NNc1ccc(NS(=O)(=O)[C@]23NCSC[C@H]2CCCCO3)cc1	1.947
C[C@H]1C[C@H]2CCCCC[C@]21C(=O)c1snnc1S(=O)(=O)NCN	2.267